## Reaction enthalpies from bond strengths (calculated, isolated molecules, 298.15 K, bond dissociation enthalpies in kJ/mol, from a machine-learned potential, ±2 kJ/mol)

COC(=O)c1cccc(S)n1 + S → COC(=O)S + Sc1ccccn1; broken C-C in COC(=O)c1cccc(S)n1 421, S-H in S 380; formed C-S in COC(=O)S 332, C-H in Sc1ccccn1 451; ΔH 801 - 783 = 18 kJ/mol